Conformers (calculated, isolated molecules, atoms numbered as in the SMILES, hydrogens last, ±0.1 kcal/mol)

CCC/N=C/C[N+](=O)[O-]:

conformer	shape	ΔE (kcal/mol)
1	C1-C2-C3-N4 -65°; C2-C3-N4-C5 121°; N4-C5-C6-N7 127°; C5-C6-N7-O8 58°	0.00
2	C1-C2-C3-N4 -176°; C2-C3-N4-C5 -119°; N4-C5-C6-N7 -128°; C5-C6-N7-O8 123°	0.29
3	C1-C2-C3-N4 -176°; C2-C3-N4-C5 -117°; N4-C5-C6-N7 129°; C5-C6-N7-O8 -128°	0.34
4	C1-C2-C3-N4 63°; C2-C3-N4-C5 123°; N4-C5-C6-N7 130°; C5-C6-N7-O8 -122°	0.51

CC(C)(C)[C@@H]1CC[C@H](Cc2ccccc2)C1:

conformer	shape	ΔE (kcal/mol)
1	C1-C2-C5-C6 -177°; C7-C8-C9-C10 -180°; C8-C9-C10-C11 98°	0.00
2	C1-C2-C5-C6 176°; C7-C8-C9-C10 -60°; C8-C9-C10-C11 -91°	0.14
3	C1-C2-C5-C6 -175°; C7-C8-C9-C10 64°; C8-C9-C10-C11 79°	0.17
4	C1-C2-C5-C6 -62°; C7-C8-C9-C10 65°; C8-C9-C10-C11 70°	0.61

C[S@@](=O)[N@@]1C[C@H]1C(F)(F)F:

conformer	shape	ΔE (kcal/mol)
1	C1-S2-N4-C5 -160°; C5-C6-C7-F8 9°	0.00
2	C1-S2-N4-C5 93°; C5-C6-C7-F8 145°	1.42